# Conformers, computed (gas phase, atoms numbered as in the SMILES, hydrogens last, ±0.1 kcal/mol)

## N#CCCC(=O)/C=C/CC(=O)O

| conformer | shape | relative energy (kcal/mol) |
| --- | --- | --- |
| 1 | C2-C3-C4-C5 -178°; C3-C4-C5-O6 1°; C4-C5-C7-C8 0°; C7-C8-C9-C10 -131°; C8-C9-C10-O11 -9° | 0.00 |
| 2 | C2-C3-C4-C5 -180°; C3-C4-C5-O6 1°; C4-C5-C7-C8 177°; C7-C8-C9-C10 131°; C8-C9-C10-O11 7° | 0.80 |
| 3 | C2-C3-C4-C5 72°; C3-C4-C5-O6 10°; C4-C5-C7-C8 -2°; C7-C8-C9-C10 -135°; C8-C9-C10-O11 -15° | 0.99 |
| 4 | C2-C3-C4-C5 -180°; C3-C4-C5-O6 2°; C4-C5-C7-C8 -177°; C7-C8-C9-C10 4°; C8-C9-C10-O11 12° | 1.21 |

## N#CCCC(=O)/C=C\CC(=O)O

| conformer | shape | relative energy (kcal/mol) |
| --- | --- | --- |
| 1 | C2-C3-C4-C5 -180°; C3-C4-C5-O6 1°; C4-C5-C7-C8 -179°; C7-C8-C9-C10 180°; C8-C9-C10-O11 1° | 0.00 |
| 2 | C2-C3-C4-C5 180°; C3-C4-C5-O6 1°; C4-C5-C7-C8 156°; C7-C8-C9-C10 93°; C8-C9-C10-O11 101°; hydrogen bond O12-H···O6 1.79 Å | 0.65 |
| 3 | C2-C3-C4-C5 69°; C3-C4-C5-O6 13°; C4-C5-C7-C8 155°; C7-C8-C9-C10 94°; C8-C9-C10-O11 101°; hydrogen bond O12-H···O6 1.79 Å | 0.90 |
| 4 | C2-C3-C4-C5 179°; C3-C4-C5-O6 0°; C4-C5-C7-C8 -169°; C7-C8-C9-C10 63°; C8-C9-C10-O11 9° | 0.98 |

## N#CCCC(=O)/C=C/c1ccc([N+](=O)[O-])cc1

| conformer | shape | relative energy (kcal/mol) |
| --- | --- | --- |
| 1 | C2-C3-C4-C5 180°; C3-C4-C5-O6 1°; C4-C5-C7-C8 -180°; C7-C8-C9-C10 -180°; C11-C12-N13-O14 180° | 0.00 |
| 2 | C2-C3-C4-C5 180°; C3-C4-C5-O6 1°; C4-C5-C7-C8 0°; C7-C8-C9-C10 4°; C11-C12-N13-O14 0° | 0.07 |
| 3 | C2-C3-C4-C5 -72°; C3-C4-C5-O6 -13°; C4-C5-C7-C8 178°; C7-C8-C9-C10 -8°; C11-C12-N13-O14 0° | 0.86 |

## N#CCCC(=O)/C=C\c1ccccc1

| conformer | shape | relative energy (kcal/mol) |
| --- | --- | --- |
| 1 | C2-C3-C4-C5 71°; C3-C4-C5-O6 20°; C4-C5-C7-C8 53°; C7-C8-C9-C10 36° | 0.00 |
| 2 | C2-C3-C4-C5 180°; C3-C4-C5-O6 0°; C4-C5-C7-C8 0°; C7-C8-C9-C10 91° | 1.70 |
| 3 | C2-C3-C4-C5 69°; C3-C4-C5-O6 37°; C4-C5-C7-C8 -30°; C7-C8-C9-C10 -49° | 2.12 |